# Tautomers (calculated, gas phase, 298.15 K, machine-learned potential, ±0.02 eV)

| tautomer A | tautomer B | ΔH (A to B) (eV) | ΔG (A to B) (eV) |
| --- | --- | --- | --- |
| CN(CC#N)C(=O)CC1CO1 | CN(CC#N)C(O)=CC1CO1 | 0.715 | 0.747 |
| CN(CC#N)C(=O)CCN | CN(CC#N)C(O)=CCN | 0.739 | 0.784 |
| CN(CC#N)C(=O)CCO | CN(CC#N)C(O)=CCO | 0.872 | 0.907 |